# Calculated binding of pairs of molecules (gas phase, best geometry found, against the relaxed molecules far apart, ±0.1 kcal/mol)

| pair | interaction energy (kcal/mol) | closest contact |
| --- | --- | --- |
| CO[SiH3] with benzonitrile (N#Cc1ccccc1) | -4.4 | O···H 2.30 Å |
| [SiH3][SiH2]CS with water (O) | -4.8 | S···H 2.46 Å |
| CSC(C)=C=O with chlorobenzene (Clc1ccccc1) | -5.1 | H···H 2.96 Å |
| N#CC=O with methyl formate (COC=O) | -6.1 | H···O 2.60 Å |
| O[C@@H](S)Cl with ethanol (CCO) | -8.3 | H···O 1.75 Å |
| CO[C@@H](Cl)CO with formamide (NC=O) | -9.6 | O···H 1.94 Å |

22
CO[SiH3] and N#Cc1ccccc1, interaction energy -4.4 kcal/mol
C -1.3748 -1.7487 -2.1072
O -1.3741 -1.8176 -0.6868
Si -0.9901 -3.2177 0.0755
H -2.1346 -2.4107 -2.5263
H -1.6056 -0.7252 -2.3924
H -0.3958 -2.0121 -2.5081
H 0.3146 -3.7297 -0.3846
H -0.9522 -2.8971 1.5104
H -2.0156 -4.2499 -0.1865
N 1.8748 -0.9573 -1.4786
C 1.5327 -0.0995 -0.7794
C 1.1137 0.9696 0.0820
C 2.0110 1.9920 0.3972
C 1.6021 3.0265 1.2264
C 0.3083 3.0405 1.7378
C -0.5808 2.0185 1.4223
C -0.1859 0.9769 0.5931
H 3.0121 1.9689 -0.0076
H 2.2914 3.8209 1.4729
H -0.0067 3.8490 2.3817
H -1.5844 2.0308 1.8219
H -0.8601 0.1720 0.3362

15
[SiH3][SiH2]CS and O, interaction energy -4.8 kcal/mol
Si -1.3546 -0.6647 -1.2297
Si 0.6271 0.5600 -1.1988
C 1.3066 0.9879 0.5011
S 1.8139 -0.4829 1.4411
H -1.2617 -1.8962 -0.4219
H -2.5158 0.1387 -0.8103
H -1.5540 -1.0656 -2.6421
H 0.4335 1.8147 -1.9616
H 1.6733 -0.2322 -1.8894
H 0.5350 1.4717 1.0990
H 2.1520 1.6683 0.4115
H 2.1376 -1.2699 0.4075
O -1.3522 0.0076 1.9313
H -0.5746 -0.5552 2.0210
H -2.0660 -0.4821 2.3415

24
CSC(C)=C=O and Clc1ccccc1, interaction energy -5.1 kcal/mol
C -1.8230 0.9608 3.0931
S -1.4398 0.8462 1.3293
C -0.0879 -0.2741 1.3420
C 1.3187 0.1454 1.6623
C -0.4279 -1.5028 1.0072
O -0.7433 -2.5797 0.7005
H -2.6084 1.7077 3.1936
H -0.9511 1.2853 3.6553
H -2.1801 0.0062 3.4699
H 1.3885 0.5148 2.6858
H 2.0117 -0.6880 1.5535
H 1.6350 0.9401 0.9878
Cl 3.3172 0.3082 -1.6155
C 1.6193 0.0698 -1.8760
C 1.1404 -1.2145 -2.0962
C -0.2238 -1.3997 -2.2919
C -1.0916 -0.3138 -2.2621
C -0.5933 0.9659 -2.0419
C 0.7686 1.1668 -1.8485
H 1.8253 -2.0495 -2.1110
H -0.6066 -2.3970 -2.4525
H -2.1522 -0.4648 -2.4005
H -1.2642 1.8122 -2.0104
H 1.1686 2.1545 -1.6737